## Conformers (computed, gas phase, atoms numbered as in the SMILES, hydrogens last, ±0.4 kJ/mol)

### NCC(=O)CC(N)=O

| conformer | shape | ΔE (kJ/mol) |
| --- | --- | --- |
| 1 | H9-N1-C2-C3 57°; N1-C2-C3-O4 -2°; C2-C3-C5-C6 134°; C3-C5-C6-N7 45°; C5-C6-N7-H15 -16°; hydrogen bond N7-H···O4 2.05 Å | 0.00 |
| 2 | H9-N1-C2-C3 150°; N1-C2-C3-O4 -14°; C2-C3-C5-C6 139°; C3-C5-C6-N7 42°; C5-C6-N7-H15 -17°; hydrogen bond N7-H···O4 2.02 Å | 2.65 |
| 3 | H9-N1-C2-C3 -167°; N1-C2-C3-O4 165°; C2-C3-C5-C6 -75°; C3-C5-C6-N7 -107°; C5-C6-N7-H15 173°; hydrogen bond N1-H···O8 2.18 Å | 5.41 |

### Nc1ccc(C(=O)CC(=O)C2CC2)cc1

| conformer | shape | ΔE (kJ/mol) |
| --- | --- | --- |
| 1 | H16-N1-C2-C3 24°; C4-C5-C6-O7 -6°; C5-C6-C8-C9 78°; C6-C8-C9-O10 -117°; C8-C9-C11-C12 149° | 0.00 |
| 2 | H16-N1-C2-C3 -160°; C4-C5-C6-O7 -5°; C5-C6-C8-C9 78°; C6-C8-C9-O10 -118°; C8-C9-C11-C12 152° | 0.09 |
| 3 | H16-N1-C2-C3 -24°; C4-C5-C6-O7 -176°; C5-C6-C8-C9 -75°; C6-C8-C9-O10 121°; C8-C9-C11-C12 141° | 0.10 |
| 4 | H16-N1-C2-C3 159°; C4-C5-C6-O7 -179°; C5-C6-C8-C9 180°; C6-C8-C9-O10 114°; C8-C9-C11-C12 151° | 7.71 |